**Effects of one substituent, calculated (isolated molecules, 298.15 K, from a machine-learned potential, ±0.02 eV)**

**Bond dissociation enthalpy**

substituent: molecule | product | bond dissociation enthalpy (eV)
chloromethyl: ClCCCc1ccco1 | ClC[CH]Cc1ccco1 + [H] | 4.297
ethyl: CCCCc1ccco1 | CC[CH]Cc1ccco1 + [H] | 4.323
hydroxy: 2-(2-hydroxyethyl)furan (OCCc1ccco1) | O[CH]Cc1ccco1 + [H] | 4.143
methyl: CCCc1ccco1 | C[CH]Cc1ccco1 + [H] | 4.312
amino: NCCc1ccco1 | N[CH]Cc1ccco1 + [H] | 4.011

**Deprotonation enthalpy**

substituent: molecule | product | deprotonation enthalpy (eV)
H: C=C(C)CC(C)=O | C=C(C)CC([CH2-])=O | 15.830
ethyl: C=C(C)CC(=O)CCC | C=C(C)CC(=O)[CH-]CC | 15.749
hydroxy: C=C(C)CC(=O)CO | C=C(C)CC(=O)[CH-]O | 15.545
trifluoromethoxy: C=C(C)CC(=O)COC(F)(F)F | C=C(C)CC(=O)[CH-]OC(F)(F)F | 15.213
2-hydroxyethyl: C=C(C)CC(=O)CCCO | C=C(C)CC(=O)[CH-]CCO | 15.294